## Calculated vibrations (isolated molecules, harmonic)

### C1C[C@H]2CCSC[C@H]2[C@@H]2O[C@H]2C1, C10H16OS

Vibrational wavenumbers, cm⁻¹: 91, 133, 171, 216, 250, 263, 295, 346, 358, 384, 392, 448, 478, 492, 527, 624, 696, 750, 781, 793, 829, 868, 876, 894, 933, 939, 957, 968, 1000, 1018, 1057, 1079, 1095, 1111, 1124, 1135, 1144, 1162, 1199, 1219, 1239, 1240, 1243, 1265, 1306, 1320, 1323, 1333, 1347, 1353, 1371, 1378, 1381, 1406, 1409, 1465, 1474, 1482, 1488, 1499, 1508, 1527, 3018, 3022, 3023, 3029, 3035, 3037, 3051, 3066, 3069, 3072, 3078, 3099, 3100, 3108, 3108, 3128
Zero-point energy: 155.1 kcal/mol
Entropy at 298.15 K (vibrations below 60 cm^-1 counted as 60): 414.9 J/(mol K)
Rotational constants (GHz): 1.560, 0.586, 0.468

### C1C[C@H]2CCSC[C@@H]2[C@@H]2O[C@H]2C1, C10H16OS

Vibrational wavenumbers, cm⁻¹: 92, 122, 180, 198, 236, 272, 313, 327, 350, 381, 398, 456, 466, 500, 517, 632, 688, 771, 782, 800, 827, 858, 870, 890, 911, 938, 957, 989, 1024, 1037, 1052, 1078, 1086, 1104, 1115, 1141, 1147, 1166, 1202, 1220, 1235, 1247, 1257, 1267, 1310, 1320, 1330, 1335, 1347, 1367, 1370, 1373, 1385, 1397, 1404, 1471, 1476, 1485, 1488, 1497, 1507, 1524, 2988, 3019, 3021, 3026, 3033, 3035, 3046, 3050, 3065, 3072, 3078, 3099, 3104, 3110, 3119, 3128
Zero-point energy: 155.1 kcal/mol
Entropy at 298.15 K (vibrations below 60 cm^-1 counted as 60): 416.0 J/(mol K)
Rotational constants (GHz): 1.499, 0.606, 0.466

### O=C[C@H](Cl)/C=C/CO, C5H7ClO2

Vibrational wavenumbers, cm⁻¹: 56, 60, 110, 162, 188, 218, 264, 304, 376, 426, 510, 664, 765, 813, 937, 982, 994, 1046, 1068, 1084, 1143, 1202, 1233, 1269, 1285, 1319, 1327, 1398, 1460, 1513, 1730, 1784, 2962, 2998, 3027, 3113, 3179, 3182, 3869
Zero-point energy: 71.5 kcal/mol
Entropy at 298.15 K (vibrations below 60 cm^-1 counted as 60): 403.5 J/(mol K)
Rotational constants (GHz): 2.401, 0.931, 0.701

### O=C[C@H](Cl)/C=C\CO, C5H7ClO2

Vibrational wavenumbers, cm⁻¹: 61, 106, 129, 185, 220, 266, 294, 377, 443, 477, 644, 701, 730, 856, 891, 948, 978, 1019, 1050, 1072, 1143, 1226, 1249, 1269, 1280, 1394, 1410, 1420, 1450, 1496, 1702, 1765, 2988, 3001, 3070, 3146, 3150, 3182, 3707
Zero-point energy: 72.2 kcal/mol
Entropy at 298.15 K (vibrations below 60 cm^-1 counted as 60): 386.6 J/(mol K)
Rotational constants (GHz): 2.541, 1.130, 0.921

### CSc1ccc(-c2ccncc2)[nH]1, C10H10N2S

Vibrational wavenumbers, cm⁻¹: 23, 46, 89, 104, 130, 156, 236, 277, 318, 348, 382, 446, 507, 514, 537, 645, 675, 681, 691, 718, 747, 795, 831, 868, 876, 945, 974, 976, 976, 993, 1002, 1008, 1062, 1084, 1091, 1113, 1192, 1243, 1247, 1266, 1331, 1350, 1353, 1405, 1436, 1463, 1473, 1479, 1490, 1531, 1590, 1613, 1651, 3052, 3148, 3154, 3170, 3174, 3189, 3202, 3249, 3264, 3666
Zero-point energy: 113.3 kcal/mol
Entropy at 298.15 K (vibrations below 60 cm^-1 counted as 60): 453.5 J/(mol K)
Rotational constants (GHz): 2.099, 0.324, 0.292

### C(=C\c1cccs1)/C=N/Cc1ccccc1, C14H13NS

Vibrational wavenumbers, cm⁻¹: 14, 22, 32, 63, 74, 130, 174, 204, 216, 283, 309, 361, 394, 410, 419, 471, 511, 579, 584, 610, 628, 649, 706, 711, 712, 753, 768, 820, 834, 861, 868, 874, 917, 922, 966, 989, 989, 1005, 1018, 1021, 1046, 1053, 1065, 1100, 1107, 1171, 1175, 1197, 1228, 1230, 1243, 1252, 1288, 1320, 1323, 1349, 1366, 1386, 1412, 1470, 1488, 1492, 1533, 1558, 1634, 1654, 1668, 1690, 2983, 3002, 3049, 3146, 3170, 3174, 3181, 3191, 3200, 3207, 3210, 3228, 3255
Zero-point energy: 144.9 kcal/mol
Entropy at 298.15 K (vibrations below 60 cm^-1 counted as 60): 507.9 J/(mol K)
Rotational constants (GHz): 1.516, 0.136, 0.132